Enthalpies of isomers, calculated (isolated molecules, 298.15 K, from a machine-learned potential, ±1 kJ/mol)

C10H14O2

isomer: enthalpy above the lowest of these (kJ/mol)
- C=C[C@H](C#CC)O/C=C/CCO: 2
- C=C[C@H](C#CC)O/C=C\CCO: 0

C10H21N3O2S

- NS(=O)(=O)[C@H]1CCNCC[C@H]2CNCC[C@@H]21: 11
- NS(=O)(=O)[C@H]1CCNCC[C@@H]2CNCC[C@@H]21: 10
- NS(=O)(=O)[C@H]1CCNCC[C@@H]2CNCC[C@H]21: 1
- NS(=O)(=O)[C@H]1CCNCC[C@H]2CNCC[C@H]21: 0

C15H15NO2

- C=C(C)/C=C/C=C\C=C/c1ccc([N+](=O)[O-])cc1: 17
- C=C(C)/C=C/C=C/C=C\c1ccc([N+](=O)[O-])cc1: 10
- C=C(C)/C=C/C=C\C=C\c1ccc([N+](=O)[O-])cc1: 6
- C=C(C)/C=C/C=C/C=C/c1ccc([N+](=O)[O-])cc1: 0

C8H14N2O

- C=C[C@H](CN)N/C=C/C(C)=O: 9
- C=C[C@H](CN)N/C=C\C(C)=O: 0

C12H8ClN5

- Clc1ccc2ccccc2c1/N=C\n1cnnn1: 9
- Clc1ccc2ccccc2c1/N=C/n1cnnn1: 0

C8H13OP

- C#CCC/C(O)=C\P(C)C: 9
- C#CCC/C(O)=C/P(C)C: 0